Computed reaction thermochemistry (gas phase, 298.15 K, ±3 kJ/mol)

reaction: type | heat of reaction (kJ/mol) | Gibbs energy of reaction (kJ/mol)
COC(=O)C1C=CCCC1c1ccc(C)cc1 + ClCl -> COC(=O)C1C=CCC(Cl)C1c1ccc(C)cc1 + Cl: chlorination of a saturated carbon | -129 | -124
COC(=O)C1C=CCCC1c1ccc(C)cc1 + ClCl -> COC(=O)C1C=CCCC1c1ccc(C)c(Cl)c1 + Cl: chlorination of the aromatic ring | -128 | -123
COC(=O)C1CCC=CC1C#N + ClCl -> N#CC1C=CCCC1C(=O)OCCl + Cl: chlorination of a saturated carbon | -118 | -115
COC(=O)C1CCC=CC1C#N + C -> CC1CCC=CC1C#N + COC=O: exchange of groups with methane | 31 | 23
COC(=O)C1CCC=CC1CC#N + Cl -> COC(=O)C1CCCC(Cl)C1CC#N: addition of hydrogen chloride to the C=C bond | -68 | -21
COC(=O)C1CCC=CC1CC#N + BrBr -> COC(=O)C1CCC(Br)C(Br)C1CC#N: addition of bromine to the C=C bond | -116 | -64
COC(=O)C1CCC=CC1CF + C -> CC1CCC=CC1CF + COC=O: exchange of groups with methane | 41 | 33
COC(=O)C1CCC=CC1CF + Br -> COC(=O)C1CCCC(Br)C1CF: addition of hydrogen bromide to the C=C bond | -70 | -22
COC(=O)C1CCC=CC1c1ccccc1 + O -> COC(=O)C1CCC(O)CC1c1ccccc1: addition of water to the C=C bond | -44 | 4
COC(=O)C1CCC=CC1c1ccccc1 + Cl -> COC(=O)C1CCC(Cl)CC1c1ccccc1: addition of hydrogen chloride to the C=C bond | -67 | -21
COC(=O)C1CCC=CC1c1ccncc1 + ClCl -> COC(=O)C1CCC=CC1c1ccnc(Cl)c1 + Cl: chlorination of the aromatic ring | -130 | -127
COC(=O)C1CCC=CC1c1ccncc1 + Br -> COC(=O)C1CCC(Br)CC1c1ccncc1: addition of hydrogen bromide to the C=C bond | -74 | -28
COC1C=CCCC1 + O -> COC1CCCC(O)C1: addition of water to the C=C bond | -49 | -1
COC1C=CCCC1 + Br -> COC1CCCCC1Br: addition of hydrogen bromide to the C=C bond | -77 | -31
COC1C=CCCC1[SiH3] + BrBr -> COC1C([SiH3])CCC(Br)C1Br: addition of bromine to the C=C bond | -125 | -76
COC1C=CCCC1[SiH3] + Br -> COC1C([SiH3])CCCC1Br: addition of hydrogen bromide to the C=C bond | -76 | -30
COC1CCC=CC1CC(C)=O + O -> COC1CCC=CC1CC(C)(O)O: hydration of the carbonyl group | -20 | 32
COC1CCC=CC1CC(C)=O + O -> COC1CCCC(O)C1CC(C)=O: addition of water to the C=C bond | -47 | 2
COC1CCC=CC1Cc1ccccc1 + ClCl -> COC1CCC=CC1Cc1ccc(Cl)cc1 + Cl: chlorination of the aromatic ring | -124 | -121
COC1CCC=CC1Cc1ccccc1 + ClCl -> COC1CCC=CC1(Cl)Cc1ccccc1 + Cl: chlorination of a saturated carbon | -132 | -127
COC1CCC=CC1S + O -> COC1CCC(O)CC1S: addition of water to the C=C bond | -46 | 3
COC1CCC=CC1S + Cl -> COC1CCCC(Cl)C1S: addition of hydrogen chloride to the C=C bond | -62 | -15
COCC1C=CCCC1 + Br -> COCC1CCCCC1Br: addition of hydrogen bromide to the C=C bond | -79 | -31
COCC1C=CCCC1 + C -> CC1C=CCCC1 + COC: exchange of groups with methane | 23 | 18